Geometry (computed, gas phase, Å, at the energy minimum)

**CN[C@@H](CO)[C@@H](O)c1nn[nH]n1, C5H11N5O2**

Rotational constants (GHz): 1.754, 0.612, 0.522

23
CN[C@@H](CO)[C@@H](O)c1nn[nH]n1
C 1.0453 -0.3157 -2.2552
H 1.9716 2.0596 -0.6974
C -0.8576 -1.0609 1.2563
H -1.2151 -3.6823 2.7082
O 0.0510 2.8261 -0.5788
C -0.4653 0.3695 1.0761
H 1.5161 -1.2289 -1.8728
H 1.8293 0.4212 -2.4269
N -1.6106 -3.0112 0.8252
C 0.5827 0.5412 -0.0307
N 0.0421 0.2277 -1.3495
H 0.0053 0.6786 2.0161
H 1.3322 2.3440 0.9255
H 0.5833 -0.5374 -3.2142
H -1.3751 1.9560 0.4731
H -0.2852 2.3291 -1.3413
N -0.6939 -1.7241 2.3928
C 1.0777 1.9879 -0.0719
H -0.7254 -0.4262 -1.2612
H 1.4280 -0.1126 0.2304
N -1.4152 -1.8341 0.2918
N -1.1739 -2.9114 2.0639
O -1.6474 1.1039 0.8404

**CN[C@@H](CO)[C@H]1CS1, C5H11NOS**

Rotational constants (GHz): 2.656, 1.105, 0.884

19
CN[C@@H](CO)[C@H]1CS1
H 1.2174 0.5946 -1.6033
H -1.0319 -0.1308 2.4051
C -0.0778 -0.3437 -0.1019
H 2.4404 -0.9704 0.7625
H -1.1173 -1.3004 -1.7207
C -1.2116 0.7446 1.7702
H 0.6572 1.1380 1.0778
O -1.4785 0.6982 -1.7723
H -1.2709 1.4191 -1.1650
C 1.1989 -0.2227 -0.8942
H -2.1764 -0.7198 -0.4332
C -1.2849 -0.4823 -1.0221
H 3.3667 -0.0192 -0.4970
C 2.4811 -0.5856 -0.2483
S 1.9309 -1.7531 -1.5231
H -2.2157 0.6627 1.3586
H -0.0079 -1.2434 0.5271
N -0.2394 0.8758 0.6910
H -1.1804 1.6383 2.3888

**CN[C@@H](CO)N(C)[C@@]1(/C=N\O)[C@H](C=O)CSC[C@H]1C(C)=O, C13H23N3O4S**

Rotational constants (GHz): 0.383, 0.294, 0.209

44
CN[C@@H](CO)N(C)[C@@]1(/C=N\O)[C@H](C=O)CSC[C@H]1C(C)=O
H -1.7774 -1.0176 1.3940
H -3.7136 2.5243 -0.7338
H 1.3826 0.9872 1.5578
N 0.8287 -2.1478 0.3022
C 0.8179 -0.8410 2.4070
C 0.4399 0.4681 1.7370
O 0.5140 -2.6962 -2.3663
H 2.1585 1.4221 -0.3070
C -1.1317 1.7115 0.1883
O 1.9361 -1.0420 2.8252
C -1.7313 1.9593 -1.2051
H 2.6144 -2.6804 1.2516
C -0.3249 0.3684 0.3863
O -1.6367 -0.8372 -1.8343
H 1.6793 -1.0323 -2.7808
O -1.0605 2.4057 -2.1102
H -0.7779 -0.3444 -1.7126
H 0.5992 3.0494 0.2490
H -1.9913 1.6003 0.8542
C -0.4007 2.9717 0.6606
H -0.3046 -2.1940 -2.4719
N 0.5780 0.0550 -0.7535
C 1.5662 -1.8181 -2.0313
C 1.8052 -3.1601 0.7045
C -3.2142 1.7603 -1.3351
H -0.9547 3.8544 0.3446
H 2.2155 -3.7156 -0.1420
H -1.3441 0.8813 2.9159
H -3.5101 1.8626 -2.3738
H 2.1345 0.7658 -1.9373
H 0.0585 -2.6242 -0.1543
S -0.3418 3.0369 2.4721
N -2.0380 -1.2296 -0.5525
C 1.3910 -1.1976 -0.6290
H 1.3173 -3.8647 1.3742
H 2.4736 -2.4197 -2.0415
H 0.9535 1.9848 -1.5097
H 2.3758 -0.9218 -0.2327
C -0.3259 1.2581 2.8055
C -1.4099 -0.6944 0.4272
H -0.0127 -1.5135 2.6709
H -3.5108 0.7876 -0.9483
C 1.5006 1.1301 -1.1328
H 0.1723 1.1474 3.7679

**CN[C@@H](CO)Sc1nccc(C=O)n1, C8H11N3O2S**

Rotational constants (GHz): 1.032, 0.355, 0.297

25
CN[C@@H](CO)Sc1nccc(C=O)n1
C 0.3355 -2.1194 -2.9101
H 0.8404 -2.5771 -3.7463
C -1.0446 -2.1524 -2.7439
H 2.9707 -0.7462 -1.1562
H 0.3659 -0.4799 1.6189
H -1.6850 -2.6463 -3.4629
C -0.3501 0.3369 1.5647
H -1.2671 2.4595 0.0656
H 0.6788 1.6108 3.2267
H -1.2935 -0.3266 3.3779
C 2.5312 -1.3142 -1.9913
H -1.7579 1.3060 2.8912
C 1.0440 -1.4432 -1.9332
O 0.0936 1.0979 3.7974
N 0.4598 -0.8573 -0.8818
H -0.9055 3.0591 1.6904
S -1.7456 -0.2797 0.5324
O 3.1984 -1.7912 -2.8755
C -0.9199 0.6029 2.9534
N 0.3514 1.4959 1.0812
N -1.6558 -1.5888 -1.7072
C -0.8686 -0.9726 -0.8134
C -0.4623 2.6664 0.7767
H 0.9026 1.2220 0.2805
H 0.1836 3.4375 0.3648